**Geometry and vibrations (computed, gas phase, Å, at the energy minimum)**

**CC(=O)NN1C[C@H](c2ccccc2)CC1=O, C12H14N2O2**

30
CC(=O)NN1C[C@H](c2ccccc2)CC1=O C12H14N2O2
C -1.483 -4.650 -0.163
C -1.098 -3.203 -0.036
O -0.754 -2.687 1.004
N -1.122 -2.491 -1.223
N -1.078 -1.113 -1.131
C 0.210 -0.456 -0.958
C -0.208 1.001 -0.709
C 0.824 1.807 0.032
C 1.376 2.948 -0.545
C 2.329 3.702 0.134
C 2.743 3.318 1.403
C 2.200 2.178 1.988
C 1.249 1.429 1.308
C -1.561 0.861 0.005
C -2.100 -0.476 -0.444
O -3.193 -0.953 -0.256
H -1.575 -4.973 -1.198
H -2.437 -4.788 0.341
H -0.738 -5.257 0.344
H -1.704 -2.838 -1.966
H 0.821 -0.566 -1.851
H 0.739 -0.876 -0.102
H -0.382 1.468 -1.680
H 1.055 3.251 -1.534
H 2.745 4.585 -0.329
H 3.483 3.901 1.933
H 2.518 1.872 2.975
H 0.834 0.544 1.775
H -2.258 1.667 -0.204
H -1.433 0.794 1.087

Harmonic vibrations (cm^-1): 29, 36, 44, 68, 90, 105, 115, 179, 244, 264, 287, 331, 343, 392, 412, 487, 501, 522, 546, 595, 604, 625, 630, 652, 713, 735, 774, 810, 842, 861, 921, 933, 948, 953, 991, 1008, 1017, 1019, 1051, 1056, 1065, 1088, 1105, 1134, 1173, 1185, 1203, 1222, 1241, 1247, 1252, 1278, 1318, 1328, 1348, 1356, 1395, 1404, 1417, 1468, 1480, 1490, 1494, 1511, 1530, 1537, 1633, 1655, 1771, 1807, 3052, 3058, 3061, 3068, 3116, 3138, 3144, 3158, 3167, 3170, 3187, 3196, 3208, 3615
Zero-point energy: 647.2 kJ/mol
Entropy at 298.15 K (vibrations below 60 cm^-1 counted as 60): 509.3 J/(mol K)
Rotational constants (GHz): 1.294, 0.269, 0.250

**CC(=O)NN1CCCC1=O, C6H10N2O2**

20
CC(=O)NN1CCCC1=O C6H10N2O2
C 0.137 -0.712 -3.224
C 0.024 -0.724 -1.725
O 0.247 -1.696 -1.041
N -0.407 0.470 -1.169
N -0.235 0.632 0.190
C -1.215 0.072 1.112
C -0.557 0.363 2.462
C 0.942 0.269 2.165
C 1.055 0.604 0.695
O 2.047 0.809 0.038
H -0.361 -1.592 -3.621
H 1.193 -0.772 -3.480
H -0.289 0.183 -3.672
H -0.260 1.310 -1.704
H -2.175 0.567 0.988
H -1.331 -0.998 0.934
H -0.811 1.373 2.780
H -0.884 -0.331 3.232
H 1.312 -0.751 2.274
H 1.567 0.923 2.766

Harmonic vibrations (cm^-1): 38, 77, 95, 97, 155, 213, 321, 341, 373, 496, 509, 546, 588, 623, 647, 725, 791, 860, 913, 944, 955, 1017, 1033, 1056, 1095, 1107, 1193, 1224, 1249, 1256, 1289, 1314, 1333, 1358, 1404, 1424, 1471, 1480, 1494, 1504, 1514, 1537, 1775, 1807, 3050, 3061, 3067, 3073, 3114, 3133, 3143, 3144, 3159, 3613
Zero-point energy: 435.4 kJ/mol
Entropy at 298.15 K (vibrations below 60 cm^-1 counted as 60): 412.8 J/(mol K)
Rotational constants (GHz): 2.641, 0.992, 0.873